Calculated reaction enthalpies from bond strengths (isolated molecules, 298.15 K, bond dissociation enthalpies in kcal/mol, ±0.5 kcal/mol)

N#CC(O)C=COC(F)(F)F + hydrogen, [H][H] → hydrogen cyanide, C#N + OCC=COC(F)(F)F
Broken: C-C in N#CC(O)C=COC(F)(F)F 95.1, H-H in hydrogen, [H][H] 104.1
Formed: C-H in hydrogen cyanide, C#N 126.3, C-H in OCC=COC(F)(F)F 78.6
ΔH = 199.2 - 204.9 = -5.7 kcal/mol